# Geometry and vibrations (computed, isolated molecules, Å, at the energy minimum)

## COC(=O)[C@@H]1CC[C@@H](C(=O)O)C1, C8H12O4

24
COC(=O)[C@@H]1CC[C@@H](C(=O)O)C1
H -0.7611 -0.2644 1.7938
H 3.8625 -2.1416 0.0883
O 2.3978 -0.2220 -0.8744
C 1.6188 -0.7923 -0.1519
H 0.3734 -0.0398 -2.2688
H -1.3809 2.2162 0.8345
C -2.7097 0.6711 0.2697
C -1.3249 1.2578 0.3209
O 2.0039 -1.6078 0.8446
H -0.3125 -1.6440 -0.0352
C -0.3852 -0.0175 -1.4910
O -3.6415 1.6068 -0.0094
C 0.1200 -0.6581 -0.1869
H -4.4851 1.1402 -0.0595
H 0.5163 0.8609 1.3347
H 0.1063 2.0441 -1.0712
O -2.9894 -0.4910 0.4206
H -1.2584 -0.5651 -1.8430
H -1.4941 1.8627 -1.7938
C 3.4215 -1.7352 0.9946
C -0.7794 1.4093 -1.1097
H 3.5664 -2.4121 1.8286
C -0.3339 0.2885 0.9620
H 3.8690 -0.7668 1.2028

Harmonic vibrations (cm^-1): 23, 30, 45, 99, 128, 156, 202, 232, 270, 310, 349, 391, 432, 560, 593, 639, 657, 737, 751, 773, 832, 855, 872, 934, 940, 957, 999, 1040, 1062, 1090, 1108, 1164, 1184, 1186, 1192, 1214, 1217, 1237, 1282, 1302, 1315, 1330, 1342, 1360, 1397, 1433, 1479, 1486, 1492, 1496, 1508, 1509, 1789, 1807, 3060, 3062, 3064, 3072, 3098, 3108, 3119, 3135, 3138, 3146, 3179, 3771
Zero-point energy: 524.8 kJ/mol
Entropy at 298.15 K (vibrations below 60 cm^-1 counted as 60): 455.3 J/(mol K)
Rotational constants (GHz): 2.417, 0.482, 0.445

## COC(=O)[C@@H]1CC[C@H](C(=O)O)C1, C8H12O4

24
COC(=O)[C@@H]1CC[C@H](C(=O)O)C1
O -2.3034 -1.9829 0.9300
C 1.6871 -0.3053 1.1788
H 2.4685 -0.8447 0.6493
C 0.4970 -1.2118 1.5259
H 0.7966 0.6075 -3.6951
O -2.0784 -0.3217 -0.5516
H -0.8378 0.2922 -3.0753
H -2.9077 -2.2752 0.2362
C -0.7576 -0.2867 1.4791
H 1.7053 1.7158 0.3109
O 0.3763 1.3993 -1.8205
C 0.8282 0.3820 -1.0768
C 1.0840 0.8214 0.3470
H 0.4090 -2.0028 0.7848
H -1.2488 -0.2628 2.4511
H -0.0338 1.6859 1.9628
C -0.0382 1.0257 -3.1392
H 2.1159 0.1240 2.0852
H -0.9559 1.6422 0.4543
O 0.9906 -0.7353 -1.5016
C -1.7673 -0.8224 0.4991
H 0.6042 -1.6826 2.4999
C -0.2435 1.0988 1.0692
H -0.3904 1.9395 -3.6036

Harmonic vibrations (cm^-1): 30, 57, 86, 123, 131, 168, 216, 234, 247, 335, 347, 417, 426, 569, 596, 614, 670, 688, 741, 796, 824, 839, 871, 925, 950, 973, 1008, 1026, 1041, 1097, 1110, 1167, 1180, 1186, 1202, 1218, 1229, 1242, 1254, 1302, 1308, 1327, 1343, 1363, 1406, 1418, 1478, 1484, 1494, 1497, 1507, 1510, 1786, 1807, 3057, 3064, 3066, 3081, 3086, 3091, 3123, 3136, 3139, 3149, 3178, 3772
Zero-point energy: 525.2 kJ/mol
Entropy at 298.15 K (vibrations below 60 cm^-1 counted as 60): 447.9 J/(mol K)
Rotational constants (GHz): 1.315, 0.850, 0.655

## COC(=O)[C@@H]1CC[C@@H](C(=O)OC)C1, C9H14O4

27
COC(=O)[C@@H]1CC[C@@H](C(=O)OC)C1
C -0.8304 0.8859 0.9505
O -0.2308 1.1795 3.2114
O 1.4354 1.2390 1.7101
H 1.4320 0.0949 -1.0479
C 0.3582 -0.0531 -0.9796
H -1.2344 -1.0890 1.8481
H 0.2109 1.4076 5.1639
H -0.4707 -2.3833 -4.1209
C -0.3634 1.2092 -0.4688
H 0.9165 -1.3042 0.6998
C 0.2600 1.1313 1.9614
C 0.3542 -1.6903 -4.2658
H 0.0289 -0.8842 -4.9181
C -0.1491 -0.4878 -2.3293
H -2.0598 -0.7538 0.3219
C -1.1273 -0.6206 0.8714
H 1.2146 -2.1997 -4.6843
H -1.2384 1.3909 -1.0910
H -1.7098 1.4521 1.2518
H 1.4542 0.5248 4.2340
O 0.7918 -1.1671 -3.0075
C 0.0461 -1.1670 0.0601
H 1.3113 2.2803 4.0602
H 0.2818 2.0834 -0.5030
C 0.7588 1.3603 4.2301
H -0.1752 -2.1254 -0.4068
O -1.2657 -0.3135 -2.7520

Harmonic vibrations (cm^-1): 22, 30, 38, 88, 134, 148, 160, 163, 194, 237, 270, 284, 312, 360, 375, 456, 578, 623, 674, 733, 776, 796, 846, 861, 882, 930, 939, 948, 1000, 1028, 1040, 1064, 1093, 1105, 1182, 1185, 1186, 1194, 1208, 1213, 1220, 1232, 1243, 1276, 1301, 1320, 1348, 1359, 1398, 1416, 1479, 1480, 1486, 1496, 1496, 1498, 1508, 1509, 1509, 1784, 1786, 3059, 3064, 3065, 3068, 3077, 3101, 3109, 3118, 3124, 3138, 3145, 3147, 3178, 3179
Zero-point energy: 598.6 kJ/mol
Entropy at 298.15 K (vibrations below 60 cm^-1 counted as 60): 485.3 J/(mol K)
Rotational constants (GHz): 2.477, 0.356, 0.347

## COC(=O)[C@@H]1CC[C@@H](C=O)C1, C8H12O3

23
COC(=O)[C@@H]1CC[C@@H](C=O)C1
C 3.0389 0.8960 -2.0368
H -1.4163 1.4411 -0.6314
C -0.9718 0.4559 -0.5216
C 0.3019 0.5055 0.3768
H -1.5133 -2.0292 1.7252
H 3.2822 1.8329 -2.5240
H -0.7245 0.0813 -1.5145
C 1.4995 0.1365 -0.4564
C -2.8417 0.1668 1.1501
O 1.9859 -0.9644 -0.5372
H 2.7461 0.1464 -2.7675
H -2.5540 -1.0706 -0.5289
O 1.9461 1.1897 -1.1601
H -0.5352 -2.1694 0.2614
C -0.9942 -1.4622 0.9515
H 0.9769 -1.0199 1.7937
C -1.9231 -0.5182 0.1716
H 0.4513 1.5123 0.7593
H -0.3301 0.0158 2.3767
H 3.8882 0.5245 -1.4698
H -3.5352 -0.5109 1.6832
C 0.0620 -0.5088 1.5049
O -2.8395 1.3490 1.3940

Harmonic vibrations (cm^-1): 15, 32, 72, 111, 152, 158, 206, 248, 317, 345, 355, 399, 557, 626, 682, 728, 781, 820, 847, 876, 928, 935, 943, 988, 997, 1039, 1065, 1103, 1110, 1184, 1186, 1194, 1211, 1214, 1238, 1267, 1301, 1319, 1343, 1358, 1383, 1400, 1416, 1480, 1486, 1490, 1496, 1505, 1508, 1777, 1788, 2913, 3050, 3059, 3061, 3065, 3071, 3106, 3108, 3130, 3137, 3146, 3180
Zero-point energy: 508.4 kJ/mol
Entropy at 298.15 K (vibrations below 60 cm^-1 counted as 60): 438.8 J/(mol K)
Rotational constants (GHz): 2.547, 0.627, 0.565